## Calculated geometry of CO/C(=N/c1nnoc1[N+](=O)[O-])c1nc(CCO)c2ncoc2n1, C11H9N7O6 (isolated molecules, Å, at the energy minimum)

Rotational constants (GHz): 0.327, 0.212, 0.163

33
C11H9N7O6
C -1.33 -3.00 -2.21
O -0.66 -1.79 -1.83
C -0.20 -1.74 -0.60
N -0.29 -2.75 0.17
C 0.07 -2.74 1.49
N 0.91 -3.71 1.99
N 1.04 -3.60 3.24
O 0.24 -2.52 3.69
C -0.33 -2.03 2.59
N -1.19 -0.91 2.73
O -1.40 -0.49 3.85
O -1.64 -0.45 1.68
C 0.44 -0.42 -0.29
N -0.07 0.63 -0.93
C 0.41 1.86 -0.68
C -0.17 3.03 -1.40
C -1.53 2.74 -2.02
O -1.45 1.82 -3.09
C 1.45 1.95 0.24
N 2.19 3.01 0.75
C 3.00 2.43 1.57
O 2.90 1.07 1.68
C 1.89 0.77 0.82
N 1.44 -0.44 0.60
H -1.65 -2.84 -3.23
H -2.17 -3.18 -1.55
H -0.64 -3.84 -2.14
H 0.53 3.33 -2.19
H -0.23 3.87 -0.71
H -1.93 3.66 -2.43
H -2.21 2.39 -1.25
H -1.17 0.99 -2.69
H 3.75 2.89 2.18